Heats of reaction (calculated, gas phase, 298.15 K, ±3 kJ/mol)

reaction                                                           reaction enthalpy (kJ/mol)  ΔG (kJ/mol)
CCC1CC(SC)CCC1=O + O = CCC1CC(SC)CCC1(O)O                          -25.6                       23.3
CSCCCCCC(C)(C)C + C = CC(C)C + CCCCCCSC                            18.2                        9.7
COC(=O)c1cscc1S(C)(=O)=O + ClCl = CS(=O)(=O)c1cscc1C(=O)OCCl + Cl  -117.6                      -114.0
CS(=O)(=O)C1CC1CCl + ClCl = CS(=O)(=O)C1CC1(Cl)CCl + Cl            -108.5                      -103.5